Reaction energies, computed (gas phase, 298.15 K, ±0.02 to 0.04 eV):

reaction: type, reaction enthalpy (eV)
C=Cc1cccc(CC(=O)O)c1 + [H][H] -> CCc1cccc(CC(=O)O)c1: hydrogenation of the C=C bond, -1.229
C=Cc1cccc(CC(=O)O)c1 + O -> CC(O)c1cccc(CC(=O)O)c1: addition of water to the C=C bond, -0.431
C=Cc1cccc(CC(=O)O)c1 + CO -> C=Cc1cccc(CC(=O)OC)c1 + O: esterification with methanol, -0.226
C=Cc1cccc(CC(=O)O)c1 + C -> C=C + Cc1cccc(CC(=O)O)c1: exchange of groups with methane, 0.296
C=Cc1cccc(CC(=O)O)c1 + Br -> O=C(O)Cc1cccc(CCBr)c1: addition of hydrogen bromide to the C=C bond, -0.654
C=Cc1cccc(CC(=O)O)c1 + BrBr -> O=C(O)Cc1cccc(C(Br)CBr)c1: addition of bromine to the C=C bond, -1.149
C=Cc1cccc(CC(=O)O)c1 -> C=Cc1cccc(C)c1 + O=C=O: loss of carbon dioxide, -0.354
C=Cc1cccc(CC(=O)O)c1 + CN -> C=Cc1cccc(CC(=O)NC)c1 + O: condensation of the acid with methylamine, -0.354
C1Nc2nn[nH]c21 + ClCl -> ClC1Nc2nn[nH]c21 + Cl: chlorination of a saturated carbon, -1.262
CCC1CC(CO)CO1 + ClCl -> CCC1CC(CO)C(Cl)O1 + Cl: chlorination of a saturated carbon, -1.490
CCC1CC(CO)CO1 -> C=C1COC(CC)C1 + O: loss of water, 0.373
CCC1CC(CO)CO1 + ClCl -> OCC1COC(CCCl)C1 + Cl: chlorination of a saturated carbon, -1.215
CCC1CC(CO)CO1 + C -> CCC1CC(C)CO1 + CO: exchange of groups with methane, 0.296
CCC1CC(CO)CO1 -> CCC1CC(C=O)CO1 + [H][H]: loss of hydrogen from the alcohol, 0.784
CC(=O)OC1CC(C#N)CO1 + C -> C#N + CC(=O)OC1CC(C)CO1: exchange of groups with methane, 0.322
CC(=O)OC1CC(C#N)CO1 + ClCl -> N#CC1COC(OC(=O)CCl)C1 + Cl: chlorination of a saturated carbon, -0.983
CC(=O)OC1CC(C#N)CO1 + ClCl -> CC(=O)OC1CC(C#N)C(Cl)O1 + Cl: chlorination of a saturated carbon, -1.302
CC(=O)OC1CC(C#N)CO1 + O -> CC(=O)OC1CC(C(N)=O)CO1: addition of water to the C≡N bond, -0.797
CC(=O)OC1CC(C#N)CO1 + C -> CC + N#CC1COC(OC=O)C1: exchange of groups with methane, 0.461
CC(=O)OC1CC(C#N)CO1 + O -> CC(=O)O + N#CC1COC(O)C1: hydrolysis of the C(=O)-O bond, 0.008
CSc1ccc(-c2ccccc2)o1 + O[N+](=O)[O-] -> CSc1ccc(-c2cccc([N+](=O)[O-])c2)o1 + O: nitration of the aromatic ring with nitric acid, -1.318
CSc1ccc(-c2ccccc2)o1 + ClCl -> CSc1ccc(-c2ccc(Cl)cc2)o1 + Cl: chlorination of the aromatic ring, -1.271
CSc1ccc(-c2ccccc2)o1 + ClCl -> CSc1ccc(-c2ccccc2Cl)o1 + Cl: chlorination of the aromatic ring, -1.187
CSc1ccc(-c2ccccc2)o1 + ClCl -> ClCSc1ccc(-c2ccccc2)o1 + Cl: chlorination of a saturated carbon, -1.162
CSc1ccc(-c2ccccc2)o1 + O[N+](=O)[O-] -> CSc1ccc(-c2ccc([N+](=O)[O-])cc2)o1 + O: nitration of the aromatic ring with nitric acid, -1.330
CSc1ccc(-c2ccccc2)o1 + OO -> CS(=O)c1ccc(-c2ccccc2)o1 + O: oxidation of the sulfur atom with hydrogen peroxide, -2.040
CC(=O)C(=O)CO + CO -> COC(O)(CO)C(C)=O: addition of methanol to the carbonyl group, -0.572
CC(=O)C(=O)CO + CN -> CN=C(CO)C(C)=O + O: imine formation with methylamine, -0.118
CC(=O)C(=O)CO + NO -> CC(=NO)C(=O)CO + O: oxime formation, -0.684
CC(=O)C(=O)CO + C#N -> CC(=O)C(O)(C#N)CO: addition of hydrogen cyanide to the carbonyl group, -0.586
CC(=O)C(=O)CO + [H][H] -> CC(O)C(=O)CO: hydrogenation of the C=O bond, -0.817
CC(=O)C(=O)CO + O -> CC(=O)C(O)(O)CO: hydration of the carbonyl group, -0.424
CC(=O)C(=O)CO + ClCl -> O=C(CO)C(=O)CCl + Cl: chlorination of a saturated carbon, -0.983
CC(=O)C(=O)CO + CO -> COC(C)(O)C(=O)CO: addition of methanol to the carbonyl group, -0.520
C=CC(OC=CB(O)O)c1ccc(Cl)cc1 + O -> OCCC(OC=CB(O)O)c1ccc(Cl)cc1: addition of water to the C=C bond, -0.492
C=CC(OC=CB(O)O)c1ccc(Cl)cc1 + ClCl -> C=CC(Cl)(OC=CB(O)O)c1ccc(Cl)cc1 + Cl: chlorination of a saturated carbon, -1.326
C=CC(OC=CB(O)O)c1ccc(Cl)cc1 + BrBr -> C=CC(OC(Br)C(Br)B(O)O)c1ccc(Cl)cc1: addition of bromine to the C=C bond, -1.051
C=CC(OC=CB(O)O)c1ccc(Cl)cc1 + [H][H] -> C=CC(OCCB(O)O)c1ccc(Cl)cc1: hydrogenation of the C=C bond, -1.040
C=CC(OC=CB(O)O)c1ccc(Cl)cc1 + C=CC=C -> OB(O)C=COC(c1ccc(Cl)cc1)C1CC=CCC1: Diels-Alder reaction with 1,3-butadiene, -1.788
C=CC(OC=CB(O)O)c1ccc(Cl)cc1 + O[N+](=O)[O-] -> C=CC(OC=CB(O)O)c1ccc(Cl)c([N+](=O)[O-])c1 + O: nitration of the aromatic ring with nitric acid, -0.983
C=CC(OC=CB(O)O)c1ccc(Cl)cc1 + Br -> CC(Br)C(OC=CB(O)O)c1ccc(Cl)cc1: addition of hydrogen bromide to the C=C bond, -0.834
C=CC(OC=CB(O)O)c1ccc(Cl)cc1 + BrBr -> OB(O)C=COC(c1ccc(Cl)cc1)C(Br)CBr: addition of bromine to the C=C bond, -1.231
Clc1ccc2cc(Br)oc2c1 + ClCl -> Clc1ccc2cc(Br)oc2c1Cl + Cl: chlorination of the aromatic ring, -1.103
Clc1ccc2cc(Br)oc2c1 + Cl -> Clc1ccc2cc(Cl)oc2c1 + Br: exchange of bromine for chlorine, 0.028
Clc1ccc2cc(Br)oc2c1 + O[N+](=O)[O-] -> O=[N+]([O-])c1cc(Cl)cc2oc(Br)cc12 + O: nitration of the aromatic ring with nitric acid, -1.237
Clc1ccc2cc(Br)oc2c1 + ClCl -> Clc1cc(Cl)c2cc(Br)oc2c1 + Cl: chlorination of the aromatic ring, -1.240
Clc1ccc2cc(Br)oc2c1 + O[N+](=O)[O-] -> O=[N+]([O-])c1c(Cl)ccc2cc(Br)oc12 + O: nitration of the aromatic ring with nitric acid, -0.823